Electron affinities of radicals (computed, isolated molecules, 298.15 K, ±0.02 eV)

radical: anion | electron affinity (eV)
N#C[C]1CC(F)CO1: N#C[C-]1CC(F)CO1 | 1.288